# Bond dissociation enthalpies (computed, gas phase, 298.15 K, machine-learned potential, ±2 kJ/mol)

## CC(C)c1cc(Cl)n[nH]1

| bond | radicals formed | bond dissociation enthalpy (kJ/mol) |
| --- | --- | --- |
| C-C | [CH3] + C[CH]c1cc(Cl)n[nH]1 | 322 |
| C-C | C[CH]C + Clc1c[c][nH]n1 | 456 |
| C-Cl | CC(C)c1c[c]n[nH]1 + [Cl] | 417 |
| C-H | [CH2]C(C)c1cc(Cl)n[nH]1 + [H] | 425 |
| C-H | C[C](C)c1cc(Cl)n[nH]1 + [H] | 358 |
| C-H | CC(C)c1[c]c(Cl)n[nH]1 + [H] | 509 |
| N-H | CC(C)C1=CC(Cl)=N[N]1 + [H] | 428 |

## CC(C)c1cc(N(C)C)[nH]n1

| bond | radicals formed | bond dissociation enthalpy (kJ/mol) |
| --- | --- | --- |
| C-C | [CH3] + C[CH]c1cc(N(C)C)[nH]n1 | 327 |
| C-C | C[CH]C + CN(C)c1c[c]n[nH]1 | 445 |
| C-N | CC(C)c1c[c][nH]n1 + C[N]C | 422 |
| C-N | C[N]c1cc(C(C)C)n[nH]1 + [CH3] | 272 |
| C-H | [CH2]C(C)c1cc(N(C)C)[nH]n1 + [H] | 426 |
| C-H | C[C](C)c1cc(N(C)C)[nH]n1 + [H] | 364 |
| C-H | CC(C)c1[c]c(N(C)C)[nH]n1 + [H] | 501 |
| C-H | [CH2]N(C)c1cc(C(C)C)n[nH]1 + [H] | 387 |
| N-H | CC(C)C1=N[N]C(N(C)C)=C1 + [H] | 360 |

## CC(C)c1cc(N)[nH]n1

| bond | radicals formed | bond dissociation enthalpy (kJ/mol) |
| --- | --- | --- |
| C-C | [CH3] + C[CH]c1cc(N)[nH]n1 | 327 |
| C-C | C[CH]C + Nc1c[c]n[nH]1 | 445 |
| C-N | CC(C)c1c[c][nH]n1 + [NH2] | 453 |
| C-H | [CH2]C(C)c1cc(N)[nH]n1 + [H] | 426 |
| C-H | C[C](C)c1cc(N)[nH]n1 + [H] | 364 |
| C-H | CC(C)c1[c]c(N)[nH]n1 + [H] | 503 |
| N-H | CC(C)c1cc([NH])[nH]n1 + [H] | 350 |
| N-H | CC(C)C1=N[N]C(N)=C1 + [H] | 374 |

## CC(C)c1cc([N+](=O)[O-])[nH]n1

| bond | radicals formed | bond dissociation enthalpy (kJ/mol) |
| --- | --- | --- |
| C-C | [CH3] + C[CH]c1cc([N+](=O)[O-])[nH]n1 | 331 |
| C-C | C[CH]C + O=[N+]([O-])c1c[c]n[nH]1 | 455 |
| C-H | [CH2]C(C)c1cc([N+](=O)[O-])[nH]n1 + [H] | 427 |
| C-H | C[C](C)c1cc([N+](=O)[O-])[nH]n1 + [H] | 366 |
| C-H | CC(C)c1[c]c([N+](=O)[O-])[nH]n1 + [H] | 510 |
| N-H | CC(C)C1=N[N]C([N+](=O)[O-])=C1 + [H] | 456 |
| C-N | CC(C)c1c[c][nH]n1 + O=[N+][O-] | 320 |

## CC(C)c1ccn[nH]1

| bond | radicals formed | bond dissociation enthalpy (kJ/mol) |
| --- | --- | --- |
| C-C | [CH3] + C[CH]c1ccn[nH]1 | 320 |
| C-C | C[CH]C + [c]1ccn[nH]1 | 454 |
| C-H | [CH2]C(C)c1ccn[nH]1 + [H] | 425 |
| C-H | C[C](C)c1ccn[nH]1 + [H] | 358 |
| C-H | CC(C)c1[c]cn[nH]1 + [H] | 503 |
| C-H | CC(C)c1c[c]n[nH]1 + [H] | 489 |
| N-H | CC(C)C1=CC=N[N]1 + [H] | 441 |

## CCc1cc(-c2cccs2)[nH]n1

| bond | radicals formed | bond dissociation enthalpy (kJ/mol) |
| --- | --- | --- |
| C-C | [CH3] + [CH2]c1cc(-c2cccs2)[nH]n1 | 334 |
| C-C | [CH2]C + [c]1cc(-c2cccs2)[nH]n1 | 453 |
| C-C | CCc1c[c][nH]n1 + [c]1cccs1 | 544 |
| C-H | [CH2]Cc1cc(-c2cccs2)[nH]n1 + [H] | 425 |
| C-H | C[CH]c1cc(-c2cccs2)[nH]n1 + [H] | 375 |
| C-H | CCc1[c]c(-c2cccs2)[nH]n1 + [H] | 504 |
| C-H | CCc1cc(-c2[c]ccs2)[nH]n1 + [H] | 482 |
| C-H | CCc1cc(-c2c[c]cs2)[nH]n1 + [H] | 483 |
| C-H | CCc1cc(-c2cc[c]s2)[nH]n1 + [H] | 493 |
| N-H | CCC1=N[N]C(c2cccs2)=C1 + [H] | 401 |